Bonds broken and formed (calculated, isolated molecules, 298.15 K, bond dissociation enthalpies in kcal/mol, from a machine-learned potential, ±0.5 kcal/mol)

C[Si](C)(C)CN + chlorine (ClCl) -> NCl + C[Si](C)(C)CCl
Broken: N-C in C[Si](C)(C)CN 80.1, Cl-Cl in chlorine (ClCl) 57.8
Formed: N-Cl in NCl 61.3, C-Cl in C[Si](C)(C)CCl 81.8
ΔH = 137.9 - 143.1 = -5.2 kcal/mol

CCc1csnn1 + hydrogen chloride (Cl) -> CCc1nnsc1Cl + hydrogen ([H][H])
Broken: C-H in CCc1csnn1 118.7, Cl-H in hydrogen chloride (Cl) 103.0
Formed: C-Cl in CCc1nnsc1Cl 97.4, H-H in hydrogen ([H][H]) 104.1
ΔH = 221.7 - 201.5 = 20.2 kcal/mol